Reaction thermochemistry, computed (isolated molecules, 298.15 K, from a machine-learned potential, ±0.6 kcal/mol)

reaction	ΔH (kcal/mol)	Gibbs energy of reaction (kcal/mol)
CC(C)CC#CCN + methane, C ⇌ C#CCC(C)C + ethylamine, CCN	5.2	4.0